## Heats of reaction (calculated, isolated molecules, 298.15 K, ±0.03 eV)

reaction,type,ΔH (eV)
OCc1cc(Cc2ccccc2)n[nH]1 + ClCl -> OCc1cc(C(Cl)c2ccccc2)n[nH]1 + Cl,chlorination of a saturated carbon,-1.203
OCc1cc(Cc2ccccc2)n[nH]1 -> O=Cc1cc(Cc2ccccc2)n[nH]1 + [H][H],loss of hydrogen from the alcohol,0.616
OCc1cc(Cl)[nH]n1 + O[N+](=O)[O-] -> O=[N+]([O-])c1c(CO)n[nH]c1Cl + O,nitration of the aromatic ring with nitric acid,-1.132
OCc1cc(F)[nH]n1 + ClCl -> OCc1n[nH]c(F)c1Cl + Cl,chlorination of the aromatic ring,-1.044
OCc1cc(F)[nH]n1 -> O=Cc1cc(F)[nH]n1 + [H][H],loss of hydrogen from the alcohol,0.673